Calculated deprotonation enthalpies (isolated molecules, 298.15 K, ±2 kJ/mol)

**C=CC1CC(CN)CO1**

ion formed: atom, deprotonation enthalpy (kJ/mol)
C=CC1CC(C[NH-])CO1: N, 1633.2

**C=CC1CC(CO)CO1**

C=CC1CC(C[O-])CO1: O, 1549.6

**C=CC1CC(S(C)(=O)=O)CO1**

C=CC1CC(S([CH2-])(=O)=O)CO1: C, 1513.0
C=CC1C[C-](S(C)(=O)=O)CO1: C, 1515.1

**C=CC1CC(S)CO1**

C=CC1CC([S-])CO1: S, 1447.5

**C=CC1COC(C(=O)O)C1**

C=CC1COC(C(=O)[O-])C1: O, 1424.3
C=CC1CO[C-](C(=O)O)C1: C, 1551.5

**C=CC1COC(C(=O)OC)C1**

C=CC1CO[C-](C(=O)OC)C1: C, 1561.8

**C=CC1COC(C(C)=O)C1**

C=CC1COC(C([CH2-])=O)C1: C, 1516.3
C=CC1CO[C-](C(C)=O)C1: C, 1537.3